## Conformers of O=C(N[C@@H]1CC[C@H]2CCCC[C@H]2C1)c1n[nH]cc1[N+](=O)[O-], computed (isolated molecules, atoms numbered as in the SMILES, hydrogens last, machine-learned potential, ±0.1 kcal/mol)

| conformer | shape | energy above the lowest (kcal/mol) |
| --- | --- | --- |
| 1 | O1-C2-N3-C4 7°; C2-N3-C4-C5 -158°; O1-C2-C14-N15 -146°; C17-C18-N19-O20 -150°; N3 on C4 equatorial; C8 on C7 equatorial; C11 on C12 axial; C6 on C7 axial; C13 on C12 equatorial | 0.00 |
| 2 | O1-C2-N3-C4 -1°; C2-N3-C4-C5 -159°; O1-C2-C14-N15 -10°; C17-C18-N19-O20 8°; N3 on C4 equatorial; C8 on C7 equatorial; C11 on C12 axial; C6 on C7 axial; C13 on C12 equatorial; hydrogen bond N3-H···O21 1.85 Å | 0.00 |
| 3 | O1-C2-N3-C4 6°; C2-N3-C4-C5 -165°; O1-C2-C14-N15 -147°; C17-C18-N19-O20 27°; N3 on C4 axial; C8 on C7 axial; C11 on C12 equatorial; C6 on C7 equatorial; C13 on C12 axial | 0.64 |
| 4 | O1-C2-N3-C4 -6°; C2-N3-C4-C5 -76°; O1-C2-C14-N15 147°; C17-C18-N19-O20 -28° | 5.72 |
| 5 | O1-C2-N3-C4 6°; C2-N3-C4-C5 -160°; O1-C2-C14-N15 -144°; C17-C18-N19-O20 27° | 5.76 |